Effects of one substituent, computed (isolated molecules, 298.15 K, ±0.02 eV)

Bond dissociation enthalpy

substituent	molecule	product	bond dissociation enthalpy (eV)
phenyl	CSc1ccc(-c2ccccc2)o1	CSc1c[c]c(-c2ccccc2)o1 + [H]	5.172
bromo	CSc1ccc(Br)o1	CSc1c[c]c(Br)o1 + [H]	5.176
isopropyl	CSc1ccc(C(C)C)o1	CSc1c[c]c(C(C)C)o1 + [H]	5.178
cyclopropyl	CSc1ccc(C2CC2)o1	CSc1c[c]c(C2CC2)o1 + [H]	5.193
mercapto	CSc1ccc(S)o1	CSc1c[c]c(S)o1 + [H]	5.205
ethynyl	C#Cc1ccc(SC)o1	C#Cc1[c]cc(SC)o1 + [H]	5.211
methoxy	COc1ccc(SC)o1	COc1[c]cc(SC)o1 + [H]	5.225
carboxy	CSc1ccc(C(=O)O)o1	CSc1c[c]c(C(=O)O)o1 + [H]	5.226
acetoxy	CSc1ccc(OC(C)=O)o1	CSc1c[c]c(OC(C)=O)o1 + [H]	5.237
trifluoromethyl	CSc1ccc(C(F)(F)F)o1	CSc1c[c]c(C(F)(F)F)o1 + [H]	5.240
chloro	CSc1ccc(Cl)o1	CSc1c[c]c(Cl)o1 + [H]	5.245
fluoro	CSc1ccc(F)o1	CSc1c[c]c(F)o1 + [H]	5.276

substituent	molecule	product	bond dissociation enthalpy (eV)
tert-butyl	CN(C)c1cccc(C(C)(C)C)c1	CN(C)c1c[c]cc(C(C)(C)C)c1 + [H]	4.852
methoxy	COc1cccc(N(C)C)c1	COc1c[c]cc(N(C)C)c1 + [H]	4.858
ethyl	CCc1cccc(N(C)C)c1	CCc1c[c]cc(N(C)C)c1 + [H]	4.858
methyl	Cc1cccc(N(C)C)c1	Cc1c[c]cc(N(C)C)c1 + [H]	4.858
aminomethyl	CN(C)c1cccc(CN)c1	CN(C)c1c[c]cc(CN)c1 + [H]	4.859
mercapto	CN(C)c1cccc(S)c1	CN(C)c1c[c]cc(S)c1 + [H]	4.862
bromo	CN(C)c1cccc(Br)c1	CN(C)c1c[c]cc(Br)c1 + [H]	4.867
hydroxy	CN(C)c1cccc(O)c1	CN(C)c1c[c]cc(O)c1 + [H]	4.868
acetyl	CC(=O)c1cccc(N(C)C)c1	CC(=O)c1c[c]cc(N(C)C)c1 + [H]	4.872
acetamido	CC(=O)Nc1cccc(N(C)C)c1	CC(=O)Nc1c[c]cc(N(C)C)c1 + [H]	4.874
methoxycarbonyl	COC(=O)c1cccc(N(C)C)c1	COC(=O)c1c[c]cc(N(C)C)c1 + [H]	4.875
cyano	CN(C)c1cccc(C#N)c1	CN(C)c1c[c]cc(C#N)c1 + [H]	4.894

Loss of water

substituent	molecule	product	reaction enthalpy (eV)
trimethylsilyl	C=CCCC(O)[Si](C)(C)C	C=CCC=C[Si](C)(C)C + O	0.185
4-(trifluoromethyl)phenyl	C=CCCC(O)c1ccc(C(F)(F)F)cc1	C=CCC=Cc1ccc(C(F)(F)F)cc1 + O	0.352
4-aminophenyl	C=CCCC(O)c1ccc(N)cc1	C=CCC=Cc1ccc(N)cc1 + O	0.359
H	C=CCCCO	C=CCC=C + O	0.389
amino	C=CCCC(N)O	C=CCC=CN + O	0.494
bromo	C=CCCC(O)Br	C=CCC=CBr + O	0.627
hydroxy	C=CCCC(O)O	C=CCC=CO + O	0.667
methoxy	C=CCCC(O)OC	C=CCC=COC + O	0.680